Computed dissociation curves (isolated molecules, molecules kept rigid in the shapes that they have in contact, zero with the same shapes far apart, from a machine-learned potential, ±0.4 kJ/mol)

NC(=S)CCl and N, H···N:

distance (Å)	interaction energy (kJ/mol)
1.53	-18
1.73	-38
1.93	-42
2.13	-40
2.33	-35
2.63	-27
2.93	-20
3.43	-12
3.93	-7
4.93	-3
5.93	-1
7.93	0

O=[N+]([O-])[C@@H]1CO1 and CC#N, C···N:

distance (Å)	interaction energy (kJ/mol)
2.68	-12
2.88	-23
3.08	-26
3.28	-24
3.48	-21
3.78	-17
4.08	-13
4.58	-8
5.08	-5
6.08	-3
7.08	-1
9.08	-1

CBCC(=O)O and CCl, B···Cl:

distance (Å)	interaction energy (kJ/mol)
2.32	-16
2.52	-27
2.72	-30
2.92	-28
3.12	-25
3.42	-19
3.72	-14
4.22	-9
4.72	-5
5.72	-2
6.72	-1
8.72	0

c1ccc2[nH]ccc2c1 and O=S=O, C···S:

distance (Å)	interaction energy (kJ/mol)
2.73	-11
2.93	-23
3.13	-26
3.33	-24
3.53	-22
3.83	-17
4.13	-13
4.63	-8
5.13	-5
6.13	-3
7.13	-1
9.13	0

O=C=NCBr and CN(C)C, Br···N:

distance (Å)	interaction energy (kJ/mol)
3.39	-22
3.59	-31
3.79	-33
3.99	-32
4.19	-29
4.49	-23
4.79	-18
5.29	-11
5.79	-7
6.79	-2
7.79	-1
9.79	0

FCCF and CCO, C···O:

distance (Å)	interaction energy (kJ/mol)
2.69	-8
2.89	-20
3.09	-22
3.29	-21
3.49	-18
3.79	-14
4.09	-10
4.59	-7
5.09	-4
6.09	-2
7.09	-1
9.09	0